**Computed isomers (gas phase, 298.15 K, machine-learned potential, ±0.2 kcal/mol)**

C7H10O4

| isomer | enthalpy above the lowest of these (kcal/mol) |
| --- | --- |
| C=C[C@H](O)O/C=C\C(=O)OC | 2.3 |
| C=C[C@H](O)O/C=C/C(=O)OC | 0.0 |

C16H30N4OS

| isomer | enthalpy above the lowest of these (kcal/mol) |
| --- | --- |
| N[C@H]1C[C@H]2CC[C@H](S)[C@@H]2[C@H]([C@H](/C=N\O)CC2CNCNC2)C1 | 4.8 |
| N[C@H]1C[C@H]2CC[C@@H](S)[C@H]2[C@H]([C@@H](/C=N/O)CC2CNCNC2)C1 | 4.1 |
| N[C@H]1C[C@H]2CC[C@H](S)[C@@H]2[C@@H]([C@H](/C=N/O)CC2CNCNC2)C1 | 0.2 |
| N[C@H]1C[C@@H]2CC[C@H](S)[C@H]2[C@@H]([C@@H](/C=N/O)CC2CNCNC2)C1 | 0.0 |

C11H15N3S

| isomer | enthalpy above the lowest of these (kcal/mol) |
| --- | --- |
| C=C[C@H]1CCCC[C@H]1/N=N/c1cnsc1 | 1.4 |
| C=C[C@H]1CCCC[C@@H]1/N=N/c1cnsc1 | 0.0 |

C11H21NOS

| isomer | enthalpy above the lowest of these (kcal/mol) |
| --- | --- |
| CC[C@H]1C[C@H]2C[C@H](O)C[C@H]2N[C@H]1SC | 2.5 |
| CC[C@H]1C[C@H]2C[C@@H](O)C[C@@H]2N[C@H]1SC | 1.4 |
| CC[C@H]1C[C@H]2C[C@H](O)C[C@@H]2N[C@@H]1SC | 1.4 |
| CC[C@H]1C[C@@H]2C[C@H](O)C[C@@H]2N[C@@H]1SC | 0.0 |